Proton affinities, calculated (isolated molecules, 298.15 K, ±2 kJ/mol):

**C=CN(C)CCC(=O)O**

ion formed: atom | proton affinity (kJ/mol)
C=C[NH+](C)CCC(=O)O: N | 946.9

**COC(=O)CC(=O)CO**

COC(=[OH+])CC(=O)CO: O | 866.3
COC(=O)CC(=[OH+])CO: O | 828.1

**COCNCBr**

COC[NH2+]CBr: N | 870.7
C[OH+]CNCBr: O | 843.2